## Calculated conformers (isolated molecules, atoms numbered as in the SMILES, hydrogens last, ±0.1 kcal/mol)

### CCC[Si](C)(C)[C@H]1CCN[C@@H]1C(C)(C)[C@@](Br)(Cc1nnno1)NN

| conformer | shape | energy above the lowest (kcal/mol) |
| --- | --- | --- |
| 1 | C1-C2-C3-Si4 -179°; C2-C3-Si4-C5 -57°; C3-Si4-C7-C8 -179°; N10-C11-C12-C13 54°; C11-C12-C15-Br16 157°; hydrogen bond N23-H···N10 1.98 Å | 0.00 |
| 2 | C1-C2-C3-Si4 -64°; C2-C3-Si4-C5 -38°; C3-Si4-C7-C8 177°; N10-C11-C12-C13 177°; C11-C12-C15-Br16 160°; hydrogen bond N23-H···N19 2.02 Å | 0.09 |
| 3 | C1-C2-C3-Si4 179°; C2-C3-Si4-C5 59°; C3-Si4-C7-C8 -176°; N10-C11-C12-C13 171°; C11-C12-C15-Br16 -86°; hydrogen bond N23-H···N19 2.07 Å | 3.19 |
| 4 | C1-C2-C3-Si4 -179°; C2-C3-Si4-C5 -68°; C3-Si4-C7-C8 177°; N10-C11-C12-C13 168°; C11-C12-C15-Br16 -85° | 4.52 |
| 5 | C1-C2-C3-Si4 84°; C2-C3-Si4-C5 -51°; C3-Si4-C7-C8 70°; N10-C11-C12-C13 -71°; C11-C12-C15-Br16 -83° | 6.59 |

### CC(C)(N)c1c[nH]c(/C=N/O)n1

| conformer | shape | energy above the lowest (kcal/mol) |
| --- | --- | --- |
| 1 | C1-C2-N4-H19 -179°; C1-C2-C5-C6 116°; N7-C8-C9-N10 -1°; C9-N10-O11-H24 180° | 0.00 |
| 2 | C1-C2-N4-H19 171°; C1-C2-C5-C6 7°; N7-C8-C9-N10 0°; C9-N10-O11-H24 180° | 0.81 |
| 3 | C1-C2-N4-H19 -65°; C1-C2-C5-C6 -66°; N7-C8-C9-N10 1°; C9-N10-O11-H24 180° | 1.63 |
| 4 | C1-C2-N4-H19 -179°; C1-C2-C5-C6 115°; N7-C8-C9-N10 -178°; C9-N10-O11-H24 -180° | 5.24 |

### CC(C)(N)c1c[nH]c(/C=N\O)n1

| conformer | shape | energy above the lowest (kcal/mol) |
| --- | --- | --- |
| 1 | C1-C2-N4-H19 175°; C1-C2-C5-C6 7°; N7-C8-C9-N10 0°; C9-N10-O11-H24 180°; hydrogen bond N7-H···O11 2.08 Å | 0.00 |
| 2 | C1-C2-N4-H19 68°; C1-C2-C5-C6 135°; N7-C8-C9-N10 0°; C9-N10-O11-H24 180°; hydrogen bond N7-H···O11 2.08 Å | 0.05 |
| 3 | C1-C2-N4-H19 63°; C1-C2-C5-C6 60°; N7-C8-C9-N10 0°; C9-N10-O11-H24 180°; hydrogen bond N7-H···O11 2.08 Å | 1.48 |

### CSc1ncc(C(=O)OCNC(=O)[C@H]2O[C@H]3CCC[C@H]32)s1

| conformer | shape | energy above the lowest (kcal/mol) |
| --- | --- | --- |
| 1 | C1-S2-C3-N4 1°; C5-C6-C7-O8 1°; C6-C7-O9-C10 -177°; C7-O9-C10-N11 69°; O9-C10-N11-C12 85° | 0.00 |
| 2 | C1-S2-C3-N4 0°; C5-C6-C7-O8 -180°; C6-C7-O9-C10 -180°; C7-O9-C10-N11 -71°; O9-C10-N11-C12 -94° | 1.43 |
| 3 | C1-S2-C3-N4 0°; C5-C6-C7-O8 179°; C6-C7-O9-C10 179°; C7-O9-C10-N11 -70°; O9-C10-N11-C12 -92° | 1.43 |
| 4 | C1-S2-C3-N4 -180°; C5-C6-C7-O8 -180°; C6-C7-O9-C10 180°; C7-O9-C10-N11 -71°; O9-C10-N11-C12 -94° | 2.29 |
| 5 | C1-S2-C3-N4 0°; C5-C6-C7-O8 179°; C6-C7-O9-C10 177°; C7-O9-C10-N11 -174°; O9-C10-N11-C12 84°; hydrogen bond N11-H···O15 2.15 Å | 2.66 |